Computed conformers (isolated molecules, atoms numbered as in the SMILES, hydrogens last, ±0.004 eV):

**CCC(=O)[C@@H]1c2ncsc2N[C@@H]1Cc1ccccn1**

conformer,shape,ΔE (eV)
1,C1-C2-C3-O4 -7°; C2-C3-C5-C6 27°; N11-C12-C13-C14 70°; C12-C13-C14-C15 166°,0.000
2,C1-C2-C3-O4 79°; C2-C3-C5-C6 36°; N11-C12-C13-C14 68°; C12-C13-C14-C15 173°,0.057
3,C1-C2-C3-O4 0°; C2-C3-C5-C6 -112°; N11-C12-C13-C14 -173°; C12-C13-C14-C15 130°,0.058
4,C1-C2-C3-O4 105°; C2-C3-C5-C6 -28°; N11-C12-C13-C14 -58°; C12-C13-C14-C15 -100°,0.076
5,C1-C2-C3-O4 109°; C2-C3-C5-C6 -32°; N11-C12-C13-C14 67°; C12-C13-C14-C15 113°; hydrogen bond N11-H···N19 2.07 Å,0.078

**CCC(=O)[C@@H]1c2ncsc2N[C@H]1Cc1ccccn1**

conformer,shape,ΔE (eV)
1,C1-C2-C3-O4 -7°; C2-C3-C5-C6 29°; N11-C12-C13-C14 -65°; C12-C13-C14-C15 -110°; hydrogen bond N11-H···N19 2.10 Å,0.000
2,C1-C2-C3-O4 4°; C2-C3-C5-C6 -51°; N11-C12-C13-C14 68°; C12-C13-C14-C15 111°; hydrogen bond N11-H···N19 2.16 Å,0.016
3,C1-C2-C3-O4 5°; C2-C3-C5-C6 -47°; N11-C12-C13-C14 65°; C12-C13-C14-C15 108°; hydrogen bond N11-H···N19 2.14 Å,0.018
4,C1-C2-C3-O4 -7°; C2-C3-C5-C6 23°; N11-C12-C13-C14 59°; C12-C13-C14-C15 104°; hydrogen bond N11-H···N19 2.15 Å,0.018
5,C1-C2-C3-O4 1°; C2-C3-C5-C6 -93°; N11-C12-C13-C14 -172°; C12-C13-C14-C15 162°,0.052

**CC(=O)/N=C/Cc1ccccc1**

conformer,shape,ΔE (eV)
1,C1-C2-N4-C5 133°; N4-C5-C6-C7 113°; C5-C6-C7-C8 103°,0.000
2,C1-C2-N4-C5 -135°; N4-C5-C6-C7 117°; C5-C6-C7-C8 119°,0.007
3,C1-C2-N4-C5 -133°; N4-C5-C6-C7 121°; C5-C6-C7-C8 109°,0.007
4,C1-C2-N4-C5 180°; N4-C5-C6-C7 1°; C5-C6-C7-C8 89°,0.107

**CC(=O)/N=C\Cc1ccccc1**

conformer,shape,ΔE (eV)
1,C1-C2-N4-C5 112°; N4-C5-C6-C7 115°; C5-C6-C7-C8 110°,0.000
2,C1-C2-N4-C5 114°; N4-C5-C6-C7 -53°; C5-C6-C7-C8 111°,0.028
3,C1-C2-N4-C5 -116°; N4-C5-C6-C7 86°; C5-C6-C7-C8 78°,0.060

**CC(=O)[C@@]12C[C@@]1(C(F)(F)F)CS[C@@](C)(OC(F)(F)F)[C@@H]2N**

conformer,shape,ΔE (eV)
1,C1-C2-C4-C5 104°; C5-C6-C7-F8 87°; S12-C13-O15-C16 -38°; C13-O15-C16-F17 78°; C13-C20-N21-H33 -56°; C2 on C4 axial; C5 on C4 equatorial; C5 on C6 equatorial; C7 on C6 axial; C14 on C13 equatorial; O15 on C13 axial; N21 on C20 axial,0.000
2,C1-C2-C4-C5 103°; C5-C6-C7-F8 -148°; S12-C13-O15-C16 -77°; C13-O15-C16-F17 45°; C13-C20-N21-H33 70°,0.013
3,C1-C2-C4-C5 103°; C5-C6-C7-F8 -30°; S12-C13-O15-C16 -77°; C13-O15-C16-F17 45°; C13-C20-N21-H33 -177°; C2 on C4 axial; C5 on C4 equatorial; C5 on C6 equatorial; C7 on C6 axial; C14 on C13 equatorial; O15 on C13 axial; N21 on C20 axial,0.028
4,C1-C2-C4-C5 122°; C5-C6-C7-F8 -23°; S12-C13-O15-C16 -76°; C13-O15-C16-F17 44°; C13-C20-N21-H33 66°,0.036

**CC(=O)[C@@]12C[C@@]1(C(F)(F)F)CS[C@@](C)(OC(F)(F)F)[C@H]2N**

conformer,shape,ΔE (eV)
1,C1-C2-C4-C5 104°; C5-C6-C7-F8 87°; S12-C13-O15-C16 -79°; C13-O15-C16-F17 45°; C13-C20-N21-H33 -77°,0.000
2,C1-C2-C4-C5 103°; C5-C6-C7-F8 84°; S12-C13-O15-C16 -42°; C13-O15-C16-F17 -40°; C13-C20-N21-H33 66°,0.044
3,C1-C2-C4-C5 105°; C5-C6-C7-F8 84°; S12-C13-O15-C16 -80°; C13-O15-C16-F17 166°; C13-C20-N21-H33 175°,0.114